## Geometry (computed, gas phase, Å, at the energy minimum)

28
C10H12BN3O2
C 1.4999 0.1260 -1.9481
H 2.1004 1.0349 -1.9273
C -0.5535 -0.8826 -0.9621
B -0.6747 -1.2667 1.6687
H 0.7401 -0.0200 2.2084
H -2.2853 -0.5963 0.3606
C 0.0110 0.4107 -1.6840
C -0.8817 1.0031 0.4191
C -1.6956 2.0560 2.4594
H 0.6338 -2.4728 0.0154
H 1.6193 -0.3309 -2.9321
O 0.3658 -0.8669 2.4541
H 1.9928 -0.3835 0.0935
C -0.2332 1.4833 -0.6712
N -0.5441 3.2246 0.7549
N -1.0614 2.0576 1.2754
C -0.0447 2.8660 -0.4173
H -0.8970 -2.8767 2.7185
C 1.8802 -0.8845 -0.8708
H 2.8130 -1.4043 -1.0813
H -1.3286 -1.3539 -1.5613
O -1.2842 -2.4457 1.9528
H 0.7047 -2.4558 -1.7330
N -2.2461 1.9997 3.4771
C -1.2042 -0.4466 0.4174
H 0.4260 3.6215 -1.0238
C 0.6691 -1.8132 -0.8509
H -0.5219 0.6173 -2.6121

Structure: N#Cn1ncc2c1[C@H](B(O)O)[C@@H]1CCC[C@H]21

21
C7H9N3O2
C -0.4287 -1.9151 -1.0984
H -0.3887 2.6096 2.7992
N -0.3155 0.2747 -0.3080
H -0.3631 1.1377 3.7882
C 0.3874 -1.0501 -2.0756
C 0.8073 0.1607 -1.2233
C 0.1827 1.7186 3.0472
H 1.1389 2.0046 3.4756
C 0.4279 0.8346 1.8577
O -1.7202 -1.1392 0.8329
C -0.4312 -0.6232 -3.2131
N -0.2581 1.2018 0.7107
H 1.2570 -1.5751 -2.4633
N -1.0807 -0.2849 -4.1077
H 0.9206 1.0687 -1.8090
H 0.2182 -2.6231 -0.5811
C -0.9355 -0.9390 -0.0592
H -1.2441 -2.4600 -1.5633
H -1.0907 1.7582 0.8107
H 1.7283 -0.0522 -0.6788
O 1.1881 -0.1074 1.8584

Structure: CC(=O)NN1C[C@H](C#N)CC1=O

18
C6H8O4
H -1.5980 2.8665 -0.1628
H -2.3911 -0.5508 -2.0715
O 0.0734 -1.7623 -1.9400
O -1.8034 1.1961 -1.2766
C -1.2293 1.8558 -0.2372
O 0.2432 0.1944 0.6214
H 0.3636 0.2213 -2.1995
H 0.9910 -2.1186 1.7000
C 1.2947 -0.0373 1.4632
C -0.3134 1.4600 0.6472
H -1.8306 -0.6918 -0.3967
C -1.6448 -0.2099 -1.3555
H 0.0432 2.1225 1.4168
H 1.9051 -1.6909 0.2652
C -0.2802 -0.6130 -1.8688
H 2.6780 -1.5857 1.8765
C 1.7604 -1.4506 1.3162
O 1.7384 0.7944 2.2021

Structure: CC(=O)O/C=C\OCC=O

27
C8H16OSSi
H 1.0556 -3.2045 2.4281
C 0.6421 -0.2678 -0.7284
S -0.1388 1.1781 -4.7400
H 0.4781 3.9599 -4.4425
H 0.8057 -3.1460 0.6866
H -2.1755 -2.4519 1.1952
H 1.3326 0.2106 3.2528
H 0.3280 0.0620 -4.1699
H -1.1442 1.2587 -1.8775
C -0.1477 -0.0349 0.3279
C 0.3575 3.5079 -3.4691
H -0.8039 0.8292 0.3119
O 0.7485 0.4507 -1.8746
C 1.0591 -2.5436 1.5600
H 0.2455 -0.7797 4.2297
H 1.3219 -1.1088 -0.7724
C -0.1042 1.5807 -1.9849
H 2.0767 -2.1720 1.4331
H -1.9254 -2.4680 2.9430
C 0.1081 2.2050 -3.3283
H -0.3496 0.6912 3.4633
Si -0.1579 -1.1486 1.8116
H -2.6102 -1.0447 2.1627
C -1.8760 -1.8438 2.0493
C 0.3121 -0.1659 3.3299
H 0.1306 2.3019 -1.1989
H 0.4311 4.1444 -2.5988

Structure: C=C(S)CO/C=C/[Si](C)(C)C

27
C8H16OSSi
H -5.0919 0.6307 0.3858
S -3.0982 -1.4426 0.4071
H 3.3534 1.0975 0.5534
H 3.6129 -0.6203 0.8675
H -4.2275 1.9592 1.3464
H 3.5687 -1.0218 -2.2577
H 2.1289 -0.5764 -3.1723
H 0.4867 -2.0082 0.5031
O -0.6998 0.4525 1.0575
C -3.1230 0.2048 1.0283
C 0.4259 1.0095 -0.9330
C -1.9060 0.6646 1.7811
H 3.1851 0.6780 -2.5228
Si 1.7534 -0.2847 -0.7403
C 2.7512 -0.3021 -2.3192
C 2.8493 0.1432 0.7098
H -1.7900 0.0894 2.6975
H -1.3472 1.9627 -0.2026
C -0.5771 1.2082 -0.0752
H 2.2549 0.2222 1.6208
H -2.0134 1.7230 2.0311
H -1.7683 -1.5093 0.2695
H 0.2790 -2.2207 -1.2417
H 1.7697 -2.7432 -0.4565
H 0.4338 1.6829 -1.7824
C 0.9976 -1.9717 -0.4596
C -4.2081 0.9727 0.9042

Structure: C=C(S)CO/C=C\[Si](C)(C)C